Bond strengths, calculated (gas phase, 298.15 K, some bonds left out, ±0.5 kcal/mol):

CSc1coc(Cl)n1

bond	radicals formed	bond dissociation enthalpy (kcal/mol)
C-H	CSc1[c]oc(Cl)n1 + [H] (hydrogen atom)	122.0
C-Cl	CSc1co[c]n1 + [Cl] (chlorine atom)	98.9
C-H	[CH2]Sc1coc(Cl)n1 + [H] (hydrogen atom)	95.7
C-S	C[S] + Clc1n[c]co1	92.9
C-S	[CH3] (methyl radical) + [S]c1coc(Cl)n1	67.0

NC(=O)COC(=O)C(O)S

bond	radicals formed	bond dissociation enthalpy (kcal/mol)
N-H	[NH]C(=O)COC(=O)C(O)S + [H] (hydrogen atom)	114.9
O-H	NC(=O)COC(=O)C([O])S + [H] (hydrogen atom)	108.0
C-N	[NH2] (amino radical) + O=[C]COC(=O)C(O)S	101.7
C-O	NC(=O)C[O] + O=[C]C(O)S	100.4
C-H	NC(=O)[CH]OC(=O)C(O)S + [H] (hydrogen atom)	95.3
S-H	NC(=O)COC(=O)C(O)[S] + [H] (hydrogen atom)	88.8
C-C	N[C]=O + [CH2]OC(=O)C(O)S	87.6
C-C	NC(=O)CO[C]=O + O[CH]S	87.0
C-H	NC(=O)COC(=O)[C](O)S + [H] (hydrogen atom)	84.2
C-O	NC(=O)COC(=O)[CH]S + [OH] (hydroxyl radical)	81.6
C-S	NC(=O)COC(=O)[CH]O + [SH] (sulfanyl radical)	60.4

C=CCC(=O)OP(=O)(O)O

bond	radicals formed	bond dissociation enthalpy (kcal/mol)
O-P	C=CCC(=O)O[P](=O)O + [OH] (hydroxyl radical)	123.3
O-H	C=CCC(=O)OP([O])(=O)O + [H] (hydrogen atom)	116.1
C-H	[CH]=CCC(=O)OP(=O)(O)O + [H] (hydrogen atom)	111.6
O-P	C=CCC([O])=O + O=[P](O)O	110.5
C-H	C=[C]CC(=O)OP(=O)(O)O + [H] (hydrogen atom)	109.9
C-O	C=CC[C]=O + [O]P(=O)(O)O	101.2
C-C	[CH]=C (vinyl radical) + [CH2]C(=O)OP(=O)(O)O	96.0
C-H	C=C[CH]C(=O)OP(=O)(O)O + [H] (hydrogen atom)	81.0
C-C	[CH2]C=C (allyl radical) + O=[C]OP(=O)(O)O	80.9

COC(=O)CNOC(C)=O

bond	radicals formed	bond dissociation enthalpy (kcal/mol)
C-O	C[O] (methoxy radical) + CC(=O)ONC[C]=O	99.6
C-H	[CH2]OC(=O)CNOC(C)=O + [H] (hydrogen atom)	99.1
C-H	[CH2]C(=O)ONCC(=O)OC + [H] (hydrogen atom)	98.5
C-C	COC(=O)CNO[C]=O + [CH3] (methyl radical)	94.0
N-H	COC(=O)C[N]OC(C)=O + [H] (hydrogen atom)	89.0
C-O	[CH3] (methyl radical) + CC(=O)ONCC([O])=O	88.2
C-C	CO[C]=O + [CH2]NOC(C)=O	87.9
C-H	COC(=O)[CH]NOC(C)=O + [H] (hydrogen atom)	86.5
C-N	[CH2]C(=O)OC + CC(=O)O[NH]	69.6
C-O	COC(=O)CN[O] + C[C]=O (acetyl radical)	68.7
N-O	COC(=O)C[NH] + CC([O])=O	55.2

CC(=O)Oc1ccc2cccc(F)c2c1

bond	radicals formed	bond dissociation enthalpy (kcal/mol)
C-F	CC(=O)Oc1ccc2ccc[c]c2c1 + [F] (fluorine atom)	126.6
C-H	CC(=O)Oc1[c]c2c(F)cccc2cc1 + [H] (hydrogen atom)	116.4
C-H	CC(=O)Oc1ccc2cc[c]c(F)c2c1 + [H] (hydrogen atom)	115.5
C-H	CC(=O)Oc1[c]cc2cccc(F)c2c1 + [H] (hydrogen atom)	114.1
C-H	CC(=O)Oc1ccc2[c]ccc(F)c2c1 + [H] (hydrogen atom)	114.0
C-H	CC(=O)Oc1c[c]c2cccc(F)c2c1 + [H] (hydrogen atom)	113.6
C-H	CC(=O)Oc1ccc2c[c]cc(F)c2c1 + [H] (hydrogen atom)	113.3
C-O	CC([O])=O + Fc1cccc2cc[c]cc12	100.3
C-H	[CH2]C(=O)Oc1ccc2cccc(F)c2c1 + [H] (hydrogen atom)	98.5
C-C	[CH3] (methyl radical) + O=[C]Oc1ccc2cccc(F)c2c1	93.4
C-O	C[C]=O (acetyl radical) + [O]c1ccc2cccc(F)c2c1	74.2

Oc1cccc(C(F)(F)F)c1C(F)c1ccccc1

bond	radicals formed	bond dissociation enthalpy (kcal/mol)
C-F	Oc1cccc([C](F)F)c1C(F)c1ccccc1 + [F] (fluorine atom)	120.5
C-H	Oc1[c]ccc(C(F)(F)F)c1C(F)c1ccccc1 + [H] (hydrogen atom)	115.2
C-H	Oc1cc[c]c(C(F)(F)F)c1C(F)c1ccccc1 + [H] (hydrogen atom)	114.9
C-O	[OH] (hydroxyl radical) + FC(c1ccccc1)c1[c]cccc1C(F)(F)F	114.2
C-H	Oc1c[c]cc(C(F)(F)F)c1C(F)c1ccccc1 + [H] (hydrogen atom)	113.4
C-H	Oc1cccc(C(F)(F)F)c1C(F)c1[c]cccc1 + [H] (hydrogen atom)	113.3
C-H	Oc1cccc(C(F)(F)F)c1C(F)c1cc[c]cc1 + [H] (hydrogen atom)	113.0
C-H	Oc1cccc(C(F)(F)F)c1C(F)c1c[c]ccc1 + [H] (hydrogen atom)	112.8
C-C	Oc1ccc[c]c1C(F)c1ccccc1 + F[C](F)F	108.5
C-F	Oc1cccc(C(F)(F)F)c1[CH]c1ccccc1 + [F] (fluorine atom)	96.3
C-C	Oc1[c]c(C(F)(F)F)ccc1 + F[CH]c1ccccc1	93.0
O-H	[O]c1cccc(C(F)(F)F)c1C(F)c1ccccc1 + [H] (hydrogen atom)	92.6
C-C	Oc1cccc(C(F)(F)F)c1[CH]F + [c]1ccccc1 (phenyl radical)	92.5
C-H	Oc1cccc(C(F)(F)F)c1[C](F)c1ccccc1 + [H] (hydrogen atom)	85.4